## Conformers (calculated, isolated molecules, atoms numbered as in the SMILES, hydrogens last, ±0.4 kJ/mol)

### COCNC(=O)[C@H](N)CC(=O)O

conformer	shape	energy above the lowest (kJ/mol)
1	C1-O2-C3-N4 69°; O2-C3-N4-C5 -101°; C3-N4-C5-O6 -6°; N4-C5-C7-N8 -24°; C5-C7-N8-H20 163°; hydrogen bond N8-H···O11 2.27 Å	0.00
2	C1-O2-C3-N4 70°; O2-C3-N4-C5 -102°; C3-N4-C5-O6 -1°; N4-C5-C7-N8 -21°; C5-C7-N8-H20 164°	4.96
3	C1-O2-C3-N4 70°; O2-C3-N4-C5 -103°; C3-N4-C5-O6 1°; N4-C5-C7-N8 -160°; C5-C7-N8-H20 74°; hydrogen bond N4-H···O11 2.11 Å	10.88
4	C1-O2-C3-N4 176°; O2-C3-N4-C5 -92°; C3-N4-C5-O6 -7°; N4-C5-C7-N8 -21°; C5-C7-N8-H20 160°; hydrogen bond O12-H···O6 1.69 Å	15.56
5	C1-O2-C3-N4 -177°; O2-C3-N4-C5 96°; C3-N4-C5-O6 6°; N4-C5-C7-N8 -25°; C5-C7-N8-H20 -83°; hydrogen bond O12-H···O6 1.88 Å	15.58

### COCNC(=O)[C@H](N)CCl

conformer	shape	energy above the lowest (kJ/mol)
1	C1-O2-C3-N4 -70°; O2-C3-N4-C5 101°; C3-N4-C5-O6 2°; N4-C5-C7-N8 -10°; C5-C7-N8-H18 155°	0.00
2	C1-O2-C3-N4 70°; O2-C3-N4-C5 -100°; C3-N4-C5-O6 -3°; N4-C5-C7-N8 13°; C5-C7-N8-H18 -162°	1.03
3	C1-O2-C3-N4 -70°; O2-C3-N4-C5 101°; C3-N4-C5-O6 4°; N4-C5-C7-N8 -18°; C5-C7-N8-H18 -78°	1.15
4	C1-O2-C3-N4 173°; O2-C3-N4-C5 -89°; C3-N4-C5-O6 -10°; N4-C5-C7-N8 13°; C5-C7-N8-H18 -163°	7.71
5	C1-O2-C3-N4 -180°; O2-C3-N4-C5 -177°; C3-N4-C5-O6 1°; N4-C5-C7-N8 -12°; C5-C7-N8-H18 -85°	15.01

### COCNC(=O)[C@H](N)F

conformer	shape	energy above the lowest (kJ/mol)
1	C1-O2-C3-N4 70°; O2-C3-N4-C5 -104°; C3-N4-C5-O6 0°; N4-C5-C7-N8 166°; C5-C7-N8-H17 -43°	0.00
2	C1-O2-C3-N4 71°; O2-C3-N4-C5 -101°; C3-N4-C5-O6 -2°; N4-C5-C7-N8 -31°; C5-C7-N8-H17 -67°	0.52
3	C1-O2-C3-N4 -177°; O2-C3-N4-C5 95°; C3-N4-C5-O6 7°; N4-C5-C7-N8 106°; C5-C7-N8-H17 -57°	5.36
4	C1-O2-C3-N4 -179°; O2-C3-N4-C5 -79°; C3-N4-C5-O6 175°; N4-C5-C7-N8 73°; C5-C7-N8-H17 -56°; hydrogen bond N8-H···O2 2.10 Å	11.99
5	C1-O2-C3-N4 -179°; O2-C3-N4-C5 -167°; C3-N4-C5-O6 2°; N4-C5-C7-N8 -27°; C5-C7-N8-H17 -66°	15.23

### COCNC(=O)[C@H](N)S

conformer	shape	energy above the lowest (kJ/mol)
1	C1-O2-C3-N4 70°; O2-C3-N4-C5 -101°; C3-N4-C5-O6 -3°; N4-C5-C7-N8 -18°; C5-C7-N8-H17 160°	0.00
2	C1-O2-C3-N4 -71°; O2-C3-N4-C5 101°; C3-N4-C5-O6 3°; N4-C5-C7-N8 -14°; C5-C7-N8-H17 -82°	0.51
3	C1-O2-C3-N4 176°; O2-C3-N4-C5 -96°; C3-N4-C5-O6 -8°; N4-C5-C7-N8 -24°; C5-C7-N8-H17 -80°	8.26

### COCNC(=O)[C@H](N)SC

conformer	shape	energy above the lowest (kJ/mol)
1	C1-O2-C3-N4 70°; O2-C3-N4-C5 -105°; C3-N4-C5-O6 1°; N4-C5-C7-N8 -155°; C5-C7-N8-H18 -36°	0.00
2	C1-O2-C3-N4 -71°; O2-C3-N4-C5 105°; C3-N4-C5-O6 -4°; N4-C5-C7-N8 25°; C5-C7-N8-H18 -170°	3.50
3	C1-O2-C3-N4 74°; O2-C3-N4-C5 -97°; C3-N4-C5-O6 -4°; N4-C5-C7-N8 26°; C5-C7-N8-H18 70°	4.10
4	C1-O2-C3-N4 177°; O2-C3-N4-C5 -97°; C3-N4-C5-O6 -5°; N4-C5-C7-N8 -158°; C5-C7-N8-H18 -35°	9.08

### COCNC(=O)[C@H](N)[Si](C)(C)C

conformer	shape	energy above the lowest (kJ/mol)
1	C1-O2-C3-N4 -69°; O2-C3-N4-C5 102°; C3-N4-C5-O6 2°; N4-C5-C7-N8 17°; C5-C7-N8-H20 -160°	0.00
2	C1-O2-C3-N4 73°; O2-C3-N4-C5 -107°; C3-N4-C5-O6 5°; N4-C5-C7-N8 9°; C5-C7-N8-H20 -157°; hydrogen bond N4-H···N8 2.15 Å	2.32
3	C1-O2-C3-N4 69°; O2-C3-N4-C5 -105°; C3-N4-C5-O6 -2°; N4-C5-C7-N8 -9°; C5-C7-N8-H20 -93°; hydrogen bond N4-H···N8 2.13 Å	4.54
4	C1-O2-C3-N4 174°; O2-C3-N4-C5 -86°; C3-N4-C5-O6 -12°; N4-C5-C7-N8 17°; C5-C7-N8-H20 -163°	4.89
5	C1-O2-C3-N4 68°; O2-C3-N4-C5 95°; C3-N4-C5-O6 1°; N4-C5-C7-N8 17°; C5-C7-N8-H20 -161°	7.92